Effects of one substituent (calculated, isolated molecules, 298.15 K, machine-learned potential, ±0.03 eV)

**Bond dissociation enthalpy**

| substituent | molecule | product | bond dissociation enthalpy (eV) |
| --- | --- | --- | --- |
| H | O=C(NCF)c1ccccc1 | O=C(NCF)c1[c]cccc1 + [H] | 4.795 |
| ethyl | CCc1cccc(C(=O)NCF)c1 | CCc1cc[c]c(C(=O)NCF)c1 + [H] | 4.778 |
| cyclopropyl | O=C(NCF)c1cccc(C2CC2)c1 | O=C(NCF)c1[c]ccc(C2CC2)c1 + [H] | 4.815 |
| carbamoyl | NC(=O)c1cccc(C(=O)NCF)c1 | NC(=O)c1cc[c]c(C(=O)NCF)c1 + [H] | 4.809 |
| dimethylamino | CN(C)c1cccc(C(=O)NCF)c1 | CN(C)c1cc[c]c(C(=O)NCF)c1 + [H] | 4.847 |
| amino | Nc1cccc(C(=O)NCF)c1 | Nc1cc[c]c(C(=O)NCF)c1 + [H] | 4.846 |
| acetoxy | CC(=O)Oc1cccc(C(=O)NCF)c1 | CC(=O)Oc1cc[c]c(C(=O)NCF)c1 + [H] | 4.856 |
| methoxycarbonyl | COC(=O)c1cccc(C(=O)NCF)c1 | COC(=O)c1cc[c]c(C(=O)NCF)c1 + [H] | 4.856 |

**Hydrogenation of the C=O bond with [H][H]**

| substituent | molecule | product | reaction enthalpy (eV) |
| --- | --- | --- | --- |
| hydroxy | N#Cc1cccc(C(=O)CO)c1 | N#Cc1cccc(C(O)CO)c1 | -0.601 |
| methoxycarbonyl | COC(=O)CC(=O)c1cccc(C#N)c1 | COC(=O)CC(O)c1cccc(C#N)c1 | -0.782 |
| dimethylamino | CN(C)CC(=O)c1cccc(C#N)c1 | CN(C)CC(O)c1cccc(C#N)c1 | -0.737 |
| methoxy | COCC(=O)c1cccc(C#N)c1 | COCC(O)c1cccc(C#N)c1 | -0.775 |
| trifluoromethyl | N#Cc1cccc(C(=O)CC(F)(F)F)c1 | N#Cc1cccc(C(O)CC(F)(F)F)c1 | -0.737 |
| H | CC(=O)c1cccc(C#N)c1 | CC(O)c1cccc(C#N)c1 | -0.563 |
| amino | N#Cc1cccc(C(=O)CN)c1 | N#Cc1cccc(C(O)CN)c1 | -0.702 |
| bromo | N#Cc1cccc(C(=O)CBr)c1 | N#Cc1cccc(C(O)CBr)c1 | -0.758 |